**Computed bond strengths (isolated molecules, 298.15 K, ±0.02 eV)**

**C1CNCCCOC1**

bond	radicals formed	bond dissociation enthalpy (eV)
C-H	[CH]1CCOCCCN1 + [H] (hydrogen atom)	3.834
C-H	[CH]1CCNCCCO1 + [H] (hydrogen atom)	4.046
N-H	C1C[N]CCCOC1 + [H] (hydrogen atom)	4.046
C-H	[CH]1CNCCCOC1 + [H] (hydrogen atom)	4.223

**C1CNCCCSC1**

bond	radicals formed	bond dissociation enthalpy (eV)
C-H	[CH]1CCSCCCN1 + [H] (hydrogen atom)	3.886
N-H	C1C[N]CCCSC1 + [H] (hydrogen atom)	4.074
C-H	[CH]1CNCCCSC1 + [H] (hydrogen atom)	4.136
C-H	[CH]1CCNCCCS1 + [H] (hydrogen atom)	4.155

**C1CNCCOC1**

bond	radicals formed	bond dissociation enthalpy (eV)
C-H	[CH]1COCCCN1 + [H] (hydrogen atom)	3.888
C-H	[CH]1CCOCCN1 + [H] (hydrogen atom)	3.915
C-H	[CH]1CCNCCO1 + [H] (hydrogen atom)	4.064
N-H	C1C[N]CCOC1 + [H] (hydrogen atom)	4.121
C-H	[CH]1CNCCOC1 + [H] (hydrogen atom)	4.215
C-H	[CH]1CNCCCO1 + [H] (hydrogen atom)	4.230